Bond strengths (calculated, isolated molecules, 298.15 K, some bonds left out, machine-learned potential, ±2 kJ/mol)

NC(=O)c1conn1

bond	radicals formed	bond dissociation enthalpy (kJ/mol)
C-N	[NH2] + O=[C]c1conn1	432.0
C-C	N[C]=O + [c]1conn1	466.5

NCC=CC(=O)Cc1ccccc1

bond	radicals formed	bond dissociation enthalpy (kJ/mol)
C-N	[NH2] + [CH2]C=CC(=O)Cc1ccccc1	285.9
C-C	NCC=C[C]=O + [CH2]c1ccccc1	297.3
C-H	N[CH]C=CC(=O)Cc1ccccc1 + [H]	304.0
C-H	NCC=CC(=O)[CH]c1ccccc1 + [H]	354.1
C-C	[CH2]N + [CH]=CC(=O)Cc1ccccc1	396.1
C-C	[CH2]C(=O)C=CCN + [c]1ccccc1	404.7
C-C	[CH]=CCN + O=[C]Cc1ccccc1	407.8
N-H	[NH]CC=CC(=O)Cc1ccccc1 + [H]	419.9
C-H	NC[C]=CC(=O)Cc1ccccc1 + [H]	448.3
C-H	NCC=[C]C(=O)Cc1ccccc1 + [H]	449.1
C-H	NCC=CC(=O)Cc1c[c]ccc1 + [H]	471.0
C-H	NCC=CC(=O)Cc1[c]cccc1 + [H]	471.5
C-H	NCC=CC(=O)Cc1cc[c]cc1 + [H]	472.4

COc1ccc(C2CC2C(=O)O)cc1

bond	radicals formed	bond dissociation enthalpy (kJ/mol)
C-O	[CH3] + [O]c1ccc(C2CC2C(=O)O)cc1	263.5
C-H	[CH2]Oc1ccc(C2CC2C(=O)O)cc1 + [H]	408.5
C-H	COc1ccc([C]2CC2C(=O)O)cc1 + [H]	410.6
C-O	C[O] + O=C(O)C1CC1c1cc[c]cc1	426.6
C-C	COc1ccc(C2[CH]C2)cc1 + O=[C]O	432.0
C-H	COc1ccc(C2C[C]2C(=O)O)cc1 + [H]	453.0
C-H	COc1ccc(C2[CH]C2C(=O)O)cc1 + [H]	457.3
C-O	COc1ccc(C2CC2[C]=O)cc1 + [OH]	458.1
O-H	COc1ccc(C2CC2C([O])=O)cc1 + [H]	458.5
C-H	COc1c[c]c(C2CC2C(=O)O)cc1 + [H]	466.6
C-H	COc1[c]cc(C2CC2C(=O)O)cc1 + [H]	470.8
C-C	COc1cc[c]cc1 + O=C(O)C1[CH]C1	475.4